# Calculated proton affinities (gas phase, 298.15 K, from a machine-learned potential, ±2 kJ/mol)

## CC(C)CC(=O)N(C)C[N+](=O)[O-]

{"ion_formed": "CC(C)CC(=[OH+])N(C)C[N+](=O)[O-]", "atom": "O", "proton_affinity_kj_per_mol": 871.2}

## CC(C)CC(=O)N(C)Cc1ccccc1

{"ion_formed": "CC(C)CC(=[OH+])N(C)Cc1ccccc1", "atom": "O", "proton_affinity_kj_per_mol": 933.8}

## CC(C)CN(C)C(=O)CC(=O)O

{"ion_formed": "CC(C)CN(C)C(=[OH+])CC(=O)O", "atom": "O", "proton_affinity_kj_per_mol": 931.3}

## CC(C)CN(C)C(=O)CC(N)=O

{"ion_formed": "CC(C)CN(C)C(=[OH+])CC(N)=O", "atom": "O", "proton_affinity_kj_per_mol": 952.0}